Calculated positions (Å) and forces (eV/Å, ±0.009), distorted molecules. Atoms in the order of the SMILES, hydrogens last

C=C(/C=C/C=O)C(F)F

Energy above the relaxed shape: 0.27 eV

atom x y z Fx Fy Fz
C1 -0.62 -0.65 2.09 -1.06 -0.85 -0.17
C2 -0.49 -0.42 0.78 -1.58 -1.63 -0.99
C3 0.54 0.40 0.23 0.91 0.65 -1.35
C4 0.76 0.66 -1.10 0.19 0.24 1.98
C5 1.88 1.56 -1.44 -0.92 -0.91 -3.63
O6 2.15 1.82 -2.63 -0.28 -0.17 2.05
C7 -1.51 -1.14 -0.16 1.03 0.85 1.48
F8 -0.87 -1.91 -1.06 0.03 -0.37 0.06
F9 -2.16 -0.20 -0.87 -0.67 0.31 -0.36
H10 0.06 -0.23 2.75 0.94 0.69 1.12
H11 -1.40 -1.29 2.52 0.37 0.32 -0.38
H12 1.24 0.82 0.95 -0.04 0.09 0.02
H13 0.12 0.25 -1.85 0.04 0.08 -0.46
H14 2.49 1.92 -0.66 0.73 0.56 1.16
H15 -2.22 -1.73 0.44 0.32 0.14 -0.52

Bond to hydrogen, length, relaxed length, force on H away from its neighbour:
C1–H10 1.04 1.07 1.61
C1–H11 1.10 1.08 -0.60
C3–H12 1.09 1.09 0.02
C4–H13 1.07 1.08 0.27
C5–H14 1.05 1.11 1.47
C7–H15 1.10 1.09 -0.56

C=CC/C(O)=C\C(=O)Cc1ccccc1

Energy above the relaxed shape: 0.29 eV

atom x y z Fx Fy Fz
C1 -0.19 4.93 1.03 3.04 -5.41 2.98
C2 -0.44 3.58 0.87 -0.19 2.29 -0.26
C3 0.28 2.45 1.54 0.09 0.29 0.03
C4 1.14 1.70 0.56 0.01 0.02 -0.03
O5 1.85 2.47 -0.29 -0.01 -0.01 0.02
C6 1.29 0.36 0.48 0.00 0.01 0.02
C7 0.63 -0.63 1.33 0.00 -0.02 -0.01
O8 -0.07 -0.37 2.30 0.00 0.01 0.00
C9 0.83 -2.07 0.91 0.00 0.00 0.03
C10 -0.02 -2.38 -0.30 -0.02 0.01 -0.01
C11 -1.40 -2.46 -0.17 -0.02 0.00 0.04
C12 -2.21 -2.72 -1.27 0.04 0.01 0.00
C13 -1.63 -2.90 -2.52 -0.02 -0.01 -0.01
C14 -0.25 -2.82 -2.67 0.00 -0.01 0.00
C15 0.55 -2.56 -1.56 0.04 -0.01 -0.02
H16 -0.68 5.65 0.56 -1.95 2.76 -1.85
H17 0.62 5.17 1.77 -0.95 0.19 -0.89
H18 -1.22 3.32 0.17 -0.02 -0.16 -0.02
H19 -0.41 1.75 2.00 -0.03 0.02 0.00
H20 0.93 2.84 2.33 0.02 -0.01 0.02
H21 1.55 3.38 -0.20 0.00 0.01 -0.01
H22 1.94 -0.01 -0.30 0.00 0.00 0.00
H23 1.88 -2.25 0.68 0.00 0.00 -0.01
H24 0.55 -2.70 1.75 0.01 0.00 -0.01
H25 -1.85 -2.31 0.81 0.01 0.00 -0.03
H26 -3.28 -2.78 -1.15 -0.02 0.00 0.00
H27 -2.26 -3.11 -3.38 0.01 0.01 0.00
H28 0.20 -2.96 -3.64 0.00 0.01 0.01
H29 1.62 -2.50 -1.68 -0.02 0.00 0.00

Bond to hydrogen, length, relaxed length, force on H away from its neighbour:
C1–H16 0.99 1.08 3.85
C1–H17 1.12 1.08 -1.23
C2–H18 1.08 1.08 0.07
C3–H19 1.09 1.09 0.01
C3–H20 1.09 1.09 0.02
O5–H21 0.96 0.96 0.01
C6–H22 1.08 1.08 0.00
C9–H23 1.09 1.09 0.00
C9–H24 1.09 1.09 -0.01
C11–H25 1.09 1.09 -0.03
C12–H26 1.08 1.08 0.02
C13–H27 1.09 1.09 -0.01
C14–H28 1.08 1.08 -0.01
C15–H29 1.08 1.08 -0.02

N#CCCOC(=O)OCC(F)F

Energy above the relaxed shape: 0.28 eV

atom x y z Fx Fy Fz
N1 5.06 -0.58 0.29 -0.03 0.00 0.01
C2 3.93 -0.78 0.42 0.03 0.00 0.00
C3 2.50 -0.98 0.61 0.00 0.02 -0.01
C4 1.83 0.34 0.98 0.00 -0.03 0.01
O5 0.44 0.12 1.25 0.01 0.01 0.00
C6 -0.34 0.03 0.17 -0.07 -0.05 0.10
O7 0.03 0.09 -0.97 0.00 0.04 -0.06
O8 -1.59 -0.14 0.58 0.13 -0.11 0.09
C9 -2.54 -0.31 -0.47 0.55 0.83 -0.60
C10 -2.85 1.06 -1.11 -5.16 -3.32 2.70
F11 -3.49 1.81 -0.14 0.88 0.01 -0.73
F12 -3.84 0.78 -2.04 1.01 0.45 0.12
H13 2.07 -1.36 -0.32 0.00 0.00 0.01
H14 2.34 -1.71 1.39 0.00 -0.01 0.00
H15 2.24 0.74 1.90 0.00 0.00 -0.01
H16 1.93 1.07 0.18 0.00 0.01 -0.01
H17 -3.42 -0.74 -0.01 -0.07 0.31 -0.12
H18 -2.15 -0.96 -1.24 0.02 -0.09 0.04
H19 -2.08 1.56 -1.52 2.69 1.93 -1.54

Bond to hydrogen, length, relaxed length, force on H away from its neighbour:
C3–H13 1.09 1.09 -0.01
C3–H14 1.08 1.08 0.01
C4–H15 1.08 1.08 -0.01
C4–H16 1.09 1.09 0.01
C9–H17 1.08 1.08 -0.12
C9–H18 1.08 1.08 0.03
C10–H19 1.01 1.09 3.65